Heats of reaction, computed (gas phase, 298.15 K, ±3 kJ/mol)

reaction: type; reaction enthalpy (kJ/mol); ΔG (kJ/mol)
COC(=O)COC(=O)CC(F)(F)F + C (methane) → CC(F)(F)F + COC(=O)COC(C)=O: exchange of groups with methane; -14.2; -24.5
COC(=O)COC(=O)CC(F)(F)F + ClCl (chlorine) → COC(=O)C(Cl)OC(=O)CC(F)(F)F + Cl (hydrogen chloride): chlorination of a saturated carbon; -101.7; -99.3
COC(=O)COC(=O)CC(F)(F)F + O (water) → CO (methanol) + O=C(O)COC(=O)CC(F)(F)F: hydrolysis of the C(=O)-O bond; 22.5; 16.8
COC(=O)COC(=O)CC(F)(F)F + C (methane) → CCC(F)(F)F + COC(=O)COC=O: exchange of groups with methane; 19.5; 8.6
COC(=O)COC(=O)CCN + ClCl (chlorine) → COC(=O)COC(=O)CC(N)Cl + Cl (hydrogen chloride): chlorination of a saturated carbon; -141.3; -137.6
COC(=O)COC(=O)CCN + O (water) → CO (methanol) + NCCC(=O)OCC(=O)O: hydrolysis of the C(=O)-O bond; 17.6; 15.1
COC(=O)COC(=O)CCN + O (water) → COC(=O)CO + NCCC(=O)O: hydrolysis of the C(=O)-O bond; 6.9; -2.5
COC(=O)COC(=O)CCN + ClCl (chlorine) → COC(=O)C(Cl)OC(=O)CCN + Cl (hydrogen chloride): chlorination of a saturated carbon; -103.3; -100.8